# Calculated geometry (isolated molecules, Å, at the energy minimum)

38
C13H20N4O
H 0.4501 -1.7307 -1.6640
C 4.0389 0.3796 0.1989
H 3.4571 3.5287 2.0531
C -1.0293 0.4438 1.7617
H -2.6269 -0.3333 -3.0943
H -3.3213 -2.1352 1.4277
C -0.3432 0.2581 0.4089
C 2.5408 1.6618 1.4835
C 2.7712 0.4952 0.7801
N 4.9824 1.3147 0.2413
C -1.4087 -0.1445 -0.6335
H -1.1034 -1.6175 2.3626
H -0.2765 0.7030 2.5081
H -2.8916 -1.6632 -0.9947
H -2.1811 1.3375 -2.6843
H -2.3154 -0.6028 3.1297
N 4.7465 2.4411 0.9123
H -1.7018 1.2983 1.6613
C -0.2201 -1.3435 -2.4249
O 0.2024 1.4850 -0.0076
H -2.1273 0.6799 -0.5968
H -1.4402 -2.2493 -0.1816
C -1.7867 0.3640 -2.9693
C 3.5712 2.5963 1.5182
H 0.3505 -1.1519 -3.3325
H -1.2878 0.4633 -3.9323
H 0.2502 1.3980 -0.9743
C -1.8042 -0.8003 2.1866
H -3.5832 -0.4464 1.0307
H -0.9723 -2.1100 -2.6512
C -2.8142 -1.2196 1.1216
H 1.6070 1.8575 1.9835
H 4.3124 -0.5158 -0.3462
N -0.8232 -0.0919 -1.9784
N 0.6162 -0.8257 0.5427
H 2.4326 -1.6207 0.7149
C 1.8729 -0.6847 0.6755
C -2.1439 -1.4188 -0.2369

Structure: CN(C)[C@H]1CCCC[C@@]1(O)/N=C\c1ccnnc1

45
C15H28N2
H 1.4549 -0.7818 -0.0205
H -0.4073 2.4380 -0.6289
C -1.1854 -1.9466 -3.5956
H -1.3420 3.1845 -2.8518
H -2.1165 -2.4920 -3.4558
C -0.2487 -1.2213 4.3114
H 0.4049 3.0276 -2.8645
H -2.1495 -2.3051 -1.2974
H -1.5369 1.2728 -1.2945
C 0.3036 -0.3721 -2.5349
H 0.4253 -2.0746 4.1872
H 0.6720 -0.6248 6.1745
H -0.4066 -2.4908 -1.0314
H 2.4073 -0.4117 4.4251
H -1.1570 -1.6031 4.7795
C 0.5138 0.6611 -1.4075
C 0.6690 -0.0611 2.2723
H 0.4241 -0.2723 -4.7088
C -0.5620 1.7384 -1.4489
N -1.0024 -1.0358 -2.4768
H -1.5928 1.0244 -3.9921
N 0.2903 0.5674 1.0185
C 0.4194 -0.1849 5.2086
H 1.4498 0.8524 -3.8567
C 0.7711 0.0800 -0.0476
C 1.6665 0.3853 4.5415
C -1.2085 -1.7614 -1.2349
C 1.3344 0.9727 3.1740
C 0.4556 0.3984 -3.8520
H -1.2586 -1.4036 -4.5339
H 0.6466 1.8152 3.2866
H -1.0228 -1.3894 2.2943
H 1.4713 1.1359 -1.6668
C -0.6055 1.4892 -3.9712
H -0.4784 2.0291 -4.9110
C -0.5287 2.4596 -2.7945
H -1.2763 -1.0775 -0.3947
H 2.2326 1.3549 2.6857
C -0.5761 -0.6330 2.9429
H -0.3676 -2.6806 -3.6800
H -0.2858 0.6288 5.4026
H 2.1216 1.1489 5.1737
H -1.3064 0.1740 3.0463
H 1.3809 -0.8842 2.0956
H 1.1067 -1.1310 -2.4675

Structure: CN(C)[C@H]1CCCC[C@H]1/C=N/C1CCCCC1

45
C15H28N2
H 0.2773 3.6361 2.3942
C 1.3407 -0.1280 2.1101
H -0.2991 -1.4340 -3.1070
H 0.4438 -2.3961 3.0022
H -3.2590 -1.1209 -3.7702
H -1.9323 -1.0144 -4.9158
H -0.7849 1.4462 2.8178
H -3.4743 0.7051 -1.9236
C -2.0681 0.6586 -3.5549
H 1.0510 3.0149 0.9502
C 0.6988 2.7351 1.9468
H 1.4266 -3.4729 2.0043
H -1.2105 2.0289 1.2130
H -0.6188 -0.3943 1.2624
H -2.7085 1.2529 -4.2084
C 0.9162 -2.5104 2.0269
H 0.1268 -2.5355 1.2604
N 1.8864 -1.4532 1.8260
C 0.5479 0.5903 -0.2227
H -1.0644 -1.9733 -0.8155
H 3.2893 -0.8336 0.3945
C -1.3520 -1.6694 -2.9407
C 0.1697 0.3587 1.2229
H -2.2778 1.9947 -1.8651
H 3.0754 -2.5725 0.5491
C -2.2101 -0.8252 -3.8777
H 0.9115 -0.2201 3.1154
C 2.4367 0.9287 2.2171
H 1.8616 -1.6181 -0.3111
N -0.1867 0.5000 -1.2583
H -1.9670 0.2491 -0.1195
H 3.2267 0.5372 2.8588
H -1.0381 0.9692 -3.7353
H -2.7364 -1.7005 -1.2929
H 1.5734 0.9019 -0.4124
H 2.8881 1.1277 1.2431
C -1.5834 0.0951 -1.1326
C 1.8730 2.2311 2.7798
C -0.3824 1.6657 1.8242
C 2.5506 -1.6173 0.5450
H -1.4855 -2.7311 -3.1545
C -2.4191 0.9374 -2.0972
H 1.5347 2.0588 3.8061
C -1.7042 -1.3910 -1.4827
H 2.6564 2.9884 2.8281

Structure: CN(C)[C@H]1CCCC[C@H]1/C=N\C1CCCCC1

45
C15H28N2
C -2.5875 2.5480 -2.5384
H 3.2819 -2.9640 -0.4144
C -0.6028 0.9043 -1.1189
H 0.4781 -2.2954 2.0310
C 3.9492 -2.3218 2.1136
C -1.1502 2.4474 -3.0351
H -4.1148 1.3268 1.2484
C 1.4857 -1.9616 1.7815
C -0.5201 1.1184 -2.6333
C -2.6697 2.3196 -1.0314
H -3.5906 -0.1248 2.1109
C -1.4703 1.3955 1.6797
H 4.2246 -1.7511 3.0017
H -1.0388 0.2984 -3.1413
H -2.6075 0.1965 -1.2332
H -0.5335 -1.3068 -1.0169
H 3.7207 -0.3927 1.1437
H 2.4681 -3.8669 1.7541
H -3.1958 1.7930 -3.0460
C 0.0114 -0.3991 -0.7208
H -3.0113 3.5196 -2.7967
N 1.1064 -0.4615 -0.0850
H -3.7093 2.3694 -0.7037
H -1.5913 0.9733 2.6765
C 2.5470 -2.9234 2.2997
H 1.0025 -2.5588 -0.2376
H -1.8407 2.4305 1.7080
C 4.0133 -1.4101 0.8785
H -2.1281 3.1154 -0.5120
C -3.5641 0.3806 1.1458
H -0.4069 1.4052 1.4511
H 1.6186 -0.9827 2.2482
H 5.0349 -1.3555 0.5024
H -4.0869 -0.2411 0.4192
H -0.0317 1.6988 -0.6324
H 3.1884 -1.3628 -1.1307
C 1.6040 -1.7856 0.2602
H -0.5631 3.2640 -2.6053
C -2.0635 0.9618 -0.6629
C 3.0638 -1.9148 -0.1990
H 0.5245 1.0789 -2.9456
N -2.1842 0.5533 0.7367
H 4.6810 -3.1258 2.0189
H -1.1143 2.5670 -4.1188
H 2.3731 -3.1596 3.3493

Structure: CN(C)[C@H]1CCCC[C@@H]1/C=N/C1CCCCC1